# Enthalpies of homolysis, calculated (gas phase, 298.15 K, ±2 kJ/mol)

## CC(=O)c1cccc(C(=O)NCCO)c1

bond  radicals formed                       enthalpy of homolysis (kJ/mol)
C-C   [CH2]NC(=O)c1cccc(C(C)=O)c1 + [CH2]O  342
C-C   [CH3] + O=[C]c1cccc(C(=O)NCCO)c1      359
C-H   CC(=O)c1cccc(C(=O)NC[CH]O)c1 + [H]    387
C-H   CC(=O)c1cccc(C(=O)N[CH]CO)c1 + [H]    390
C-O   [CH2]CNC(=O)c1cccc(C(C)=O)c1 + [OH]   404
C-H   [CH2]C(=O)c1cccc(C(=O)NCCO)c1 + [H]   405
C-N   CC(=O)c1cccc(C([NH])=O)c1 + [CH2]CO   406
C-N   CC(=O)c1cccc([C]=O)c1 + [NH]CCO       406
C-C   C[C]=O + O=C(NCCO)c1c[c]ccc1          411
C-C   CC(=O)c1c[c]ccc1 + O=[C]NCCO          428
O-H   CC(=O)c1cccc(C(=O)NCC[O])c1 + [H]     443
N-H   CC(=O)c1cccc(C(=O)[N]CCO)c1 + [H]     444
C-H   CC(=O)c1cc[c]c(C(=O)NCCO)c1 + [H]     465
C-H   CC(=O)c1[c]ccc(C(=O)NCCO)c1 + [H]     469
C-H   CC(=O)c1[c]c(C(=O)NCCO)ccc1 + [H]     470
C-H   CC(=O)c1c[c]cc(C(=O)NCCO)c1 + [H]     474

## CN(CN)C(=O)CC=O

bond  radicals formed             enthalpy of homolysis (kJ/mol)
C-C   CN([C]=O)CN + [CH2]C=O      326
C-C   [CH2]C(=O)N(C)CN + [CH]=O   333
C-N   [CH2]N(C)C(=O)CC=O + [NH2]  341
C-N   C[N]C(=O)CC=O + [CH2]N      363
C-H   CN(CN)C(=O)C[C]=O + [H]     374
C-N   [CH3] + NC[N]C(=O)CC=O      377
C-H   CN([CH]N)C(=O)CC=O + [H]    380
C-H   CN(CN)C(=O)[CH]C=O + [H]    381
C-N   C[N]CN + O=[C]CC=O          385
C-H   [CH2]N(CN)C(=O)CC=O + [H]   388
N-H   CN(C[NH])C(=O)CC=O + [H]    425